**Conformers (calculated, isolated molecules, atoms numbered as in the SMILES, hydrogens last, from a machine-learned potential, ±0.1 kcal/mol)**

**C=Cc1nc2ccc(CC)cc2[nH]1**

{"conformer": "1", "shape": "C1-C2-C3-N4 178°; C7-C8-C9-C10 -79°", "energy_above_the_lowest_kcal_per_mol": 0.00}
{"conformer": "2", "shape": "C1-C2-C3-N4 -179°; C7-C8-C9-C10 87°", "energy_above_the_lowest_kcal_per_mol": 0.03}
{"conformer": "3", "shape": "C1-C2-C3-N4 -2°; C7-C8-C9-C10 78°", "energy_above_the_lowest_kcal_per_mol": 0.43}

**C=Cc1nc2ccc(CN)cc2[nH]1**

{"conformer": "1", "shape": "C1-C2-C3-N4 176°; C7-C8-C9-N10 151°; C8-C9-N10-H21 -68°", "energy_above_the_lowest_kcal_per_mol": 0.00}
{"conformer": "2", "shape": "C1-C2-C3-N4 -179°; C7-C8-C9-N10 86°; C8-C9-N10-H21 56°", "energy_above_the_lowest_kcal_per_mol": 0.28}
{"conformer": "3", "shape": "C1-C2-C3-N4 -1°; C7-C8-C9-N10 151°; C8-C9-N10-H21 -67°", "energy_above_the_lowest_kcal_per_mol": 0.40}
{"conformer": "4", "shape": "C1-C2-C3-N4 -178°; C7-C8-C9-N10 51°; C8-C9-N10-H21 64°", "energy_above_the_lowest_kcal_per_mol": 0.48}
{"conformer": "5", "shape": "C1-C2-C3-N4 0°; C7-C8-C9-N10 81°; C8-C9-N10-H21 57°", "energy_above_the_lowest_kcal_per_mol": 0.63}